Geometry of c1ccc2cc(NCc3nnno3)ccc2c1, C12H10N4O, computed (isolated molecules, Å, at the energy minimum)

27
C12H10N4O
C -0.881 0.710 3.843
C -1.507 -0.421 3.277
C -1.154 -0.858 2.025
C -0.158 -0.183 1.279
C 0.212 -0.616 -0.021
C 1.179 0.054 -0.732
N 1.620 -0.354 -1.997
C 0.839 -1.300 -2.749
C -0.557 -0.846 -3.055
N -1.657 -1.506 -2.870
N -2.638 -0.646 -3.321
N -2.169 0.431 -3.733
O -0.749 0.352 -3.580
C 1.804 1.195 -0.160
C 1.457 1.628 1.087
C 0.467 0.953 1.847
C 0.087 1.382 3.140
H -1.168 1.045 4.830
H -2.270 -0.945 3.835
H -1.636 -1.724 1.591
H -0.294 -1.479 -0.430
H 1.981 0.403 -2.553
H 0.762 -2.245 -2.215
H 1.351 -1.496 -3.690
H 2.568 1.713 -0.726
H 1.940 2.499 1.511
H 0.571 2.252 3.564

Rotational constants (GHz): 0.906, 0.294, 0.253